Electron affinities of radicals (computed, gas phase, 298.15 K, from a machine-learned potential, ±0.02 eV)

radical,anion,electron affinity (eV)
CC(=O)C[CH]S(C)=O,CC(=O)C[CH-]S(C)=O,1.763
CC#C[CH]S(C)=O,CC#C[CH-]S(C)=O,1.764
[CH2]S(=O)CC#CC,[CH2-]S(=O)CC#CC,1.779
[CH2]S(=O)CCC(C)=O,[CH2-]S(=O)CCC(C)=O,1.892
[CH2]S(C)(=O)=O,[CH2-]S(C)(=O)=O,2.175
[CH2]C(=O)CCS(C)=O,[CH2-]C(=O)CCS(C)=O,2.298
CC(=O)[CH]CS(C)=O,CC(=O)[CH-]CS(C)=O,2.340